# Computed heats of reaction (isolated molecules, 298.15 K, ±3 kJ/mol)

| reaction | type | reaction enthalpy (kJ/mol) | Gibbs energy of reaction (kJ/mol) | log10 K |
| --- | --- | --- | --- | --- |
| COC(=O)CN(C=O)CC(C)(C)C + O → COC(=O)CNCC(C)(C)C + O=CO | hydrolysis of the C(=O)-N bond | 32.5 | 25.8 | -4.5 |
| COC(=O)CN(C=O)CC(C)(C)C + ClCl → COC(=O)C(Cl)N(C=O)CC(C)(C)C + Cl | chlorination of a saturated carbon | -104.8 | -98.9 | 17.3 |
| COC(=O)CN(C=O)CC(C)(C)C + O → CC(C)(C)CN(C=O)CC(=O)O + CO | hydrolysis of the C(=O)-O bond | 20.5 | 19.3 | -3.4 |
| COC(=O)CN(C=O)CC(C)(C)C + OO → COC(=O)CN(CC(C)(C)C)C(=O)O + O | oxidation of the C(=O)-H group with hydrogen peroxide | -344.5 | -337.8 | 59.2 |
| COC(=O)CN(C=O)CCC(=O)O + OO → COC(=O)CN(CCC(=O)O)C(=O)O + O | oxidation of the C(=O)-H group with hydrogen peroxide | -349.4 | -343.0 | 60.1 |
| COC(=O)CN(C=O)CCC(=O)O + C → CCCN(C=O)CC(=O)OC + O=CO | exchange of groups with methane | 44.7 | 34.1 | -6.0 |
| COC(=O)CN(C=O)CCC(=O)O + CO → COC(=O)CCN(C=O)CC(=O)OC + O | esterification with methanol | -17.1 | -12.4 | 2.2 |
| COC(=O)CN(C=O)CCC(=O)O + O → COC(=O)CNCCC(=O)O + O=CO | hydrolysis of the C(=O)-N bond | 40.9 | 30.0 | -5.2 |
| COC(=O)CN(C=O)Cc1ccc(N)cc1 + C → CCN(C=O)Cc1ccc(N)cc1 + COC=O | exchange of groups with methane | 35.1 | 24.7 | -4.3 |
| COC(=O)CN(C=O)Cc1ccc(N)cc1 + OO → COC(=O)CN(Cc1ccc(N)cc1)C(=O)O + O | oxidation of the C(=O)-H group with hydrogen peroxide | -342.4 | -336.4 | 58.9 |
| COC(=O)CN(C=O)Cc1ccc(N)cc1 + O[N+](=O)[O-] → COC(=O)CN(C=O)Cc1ccc(N)c([N+](=O)[O-])c1 + O | nitration of the aromatic ring with nitric acid | -132.9 | -126.5 | 22.2 |
| COC(=O)CN(C=O)Cc1ccc(N)cc1 + ClCl → COC(=O)CN(C=O)C(Cl)c1ccc(N)cc1 + Cl | chlorination of a saturated carbon | -123.0 | -117.6 | 20.6 |
| COCCN(C=O)CCN + C → CCOC + CN(C=O)CCN | exchange of groups with methane | 23.1 | 9.7 | -1.7 |
| COCCN(C=O)CCN + ClCl → COC(Cl)CN(C=O)CCN + Cl | chlorination of a saturated carbon | -135.8 | -132.2 | 23.2 |
| COCCN(C=O)CCN + OO → COCCN(CCN)C(=O)O + O | oxidation of the C(=O)-H group with hydrogen peroxide | -338.9 | -330.6 | 57.9 |
| COCCN(C=O)CCN + C → CCN + COCCN(C)C=O | exchange of groups with methane | 23.9 | 11.7 | -2.1 |